## Geometry and vibrations (calculated, gas phase, Å, at the energy minimum)

### ONCCn1cnnc1, C4H8N4O

17
ONCCn1cnnc1 C4H8N4O
O -2.16 -0.14 0.98
N -1.66 -0.93 -0.12
C -1.12 -0.01 -1.10
C -0.12 1.00 -0.53
N 0.99 0.34 0.13
C 2.12 -0.19 -0.43
N 2.85 -0.80 0.46
N 2.18 -0.69 1.67
C 1.09 -0.01 1.44
H -3.06 -0.47 1.08
H -0.89 -1.45 0.30
H -1.94 0.54 -1.55
H -0.65 -0.62 -1.86
H -0.60 1.64 0.20
H 0.27 1.63 -1.33
H 2.36 -0.08 -1.48
H 0.33 0.24 2.16

Harmonic vibrations (cm^-1): 48, 72, 113, 197, 262, 331, 351, 422, 551, 651, 679, 691, 825, 845, 856, 884, 929, 955, 1011, 1054, 1083, 1092, 1160, 1212, 1218, 1238, 1298, 1359, 1379, 1390, 1403, 1426, 1474, 1491, 1497, 1508, 1563, 3056, 3082, 3112, 3145, 3263, 3268, 3464, 3841
Zero-point energy: 86.8 kcal/mol
Entropy at 298.15 K (vibrations below 60 cm^-1 counted as 60): 381.9 J/(mol K)
Rotational constants (GHz): 3.444, 1.140, 0.989

### NC(=O)c1noc(Br)c1F, C4H2BrFN2O2

12
NC(=O)c1noc(Br)c1F C4H2BrFN2O2
N -2.07 1.13 -0.32
C -1.15 0.33 -0.89
O -1.20 -0.11 -2.02
C 0.01 -0.01 0.00
N 0.07 0.45 1.23
O 1.25 -0.04 1.78
C 1.87 -0.78 0.85
Br 3.48 -1.57 1.29
C 1.14 -0.80 -0.29
F 1.44 -1.43 -1.41
H -2.87 1.39 -0.86
H -1.96 1.45 0.63

Harmonic vibrations (cm^-1): 39, 82, 126, 189, 242, 273, 285, 339, 350, 473, 561, 582, 630, 662, 704, 713, 792, 968, 974, 1103, 1205, 1218, 1374, 1468, 1531, 1625, 1674, 1782, 3601, 3744
Zero-point energy: 41.9 kcal/mol
Entropy at 298.15 K (vibrations below 60 cm^-1 counted as 60): 406.7 J/(mol K)
Rotational constants (GHz): 2.700, 0.476, 0.405

### COc1cccc2n[nH]nc12, C7H7N3O

18
COc1cccc2n[nH]nc12 C7H7N3O
C 1.96 -1.49 1.66
O 0.60 -1.20 1.42
C 0.33 -0.36 0.41
C 1.24 0.25 -0.42
C 0.84 1.13 -1.46
C -0.47 1.43 -1.72
C -1.43 0.81 -0.87
N -2.77 0.90 -0.86
N -3.10 0.11 0.14
N -2.14 -0.50 0.81
C -1.04 -0.06 0.17
H 1.99 -2.17 2.50
H 2.42 -1.96 0.79
H 2.51 -0.58 1.91
H 2.30 0.06 -0.29
H 1.61 1.57 -2.08
H -0.77 2.09 -2.51
H -4.06 -0.02 0.39

Harmonic vibrations (cm^-1): 95, 173, 210, 243, 256, 312, 357, 483, 509, 557, 612, 636, 648, 707, 719, 752, 812, 867, 870, 976, 994, 1025, 1068, 1146, 1176, 1183, 1202, 1220, 1240, 1310, 1328, 1359, 1432, 1465, 1481, 1499, 1506, 1516, 1556, 1622, 1671, 3025, 3095, 3165, 3191, 3220, 3225, 3658
Zero-point energy: 87.7 kcal/mol
Entropy at 298.15 K (vibrations below 60 cm^-1 counted as 60): 376.0 J/(mol K)
Rotational constants (GHz): 2.029, 1.032, 0.687

### CC(C)(C)OCCc1cnc[nH]1, C9H16N2O

28
CC(C)(C)OCCc1cnc[nH]1 C9H16N2O
C 1.55 0.28 -2.19
C 0.57 1.02 -1.30
C 0.99 2.48 -1.15
C -0.84 0.92 -1.86
O 0.67 0.33 -0.04
C -0.06 0.87 1.05
C 0.08 -0.11 2.21
C -0.59 -1.42 1.96
C -1.51 -2.14 2.66
N -1.81 -3.32 2.01
C -1.07 -3.31 0.93
N -0.31 -2.18 0.85
H 1.56 0.73 -3.19
H 1.25 -0.76 -2.29
H 2.55 0.33 -1.77
H 0.28 3.05 -0.55
H 1.97 2.54 -0.67
H 1.05 2.94 -2.13
H -1.56 1.47 -1.26
H -0.87 1.33 -2.87
H -1.15 -0.12 -1.91
H 0.35 1.84 1.34
H -1.11 0.99 0.79
H 1.14 -0.25 2.41
H -0.37 0.34 3.10
H -1.98 -1.88 3.59
H -1.05 -4.07 0.17
H 0.29 -1.88 0.10

Harmonic vibrations (cm^-1): 13, 42, 69, 135, 154, 194, 220, 250, 272, 286, 326, 341, 347, 417, 459, 467, 530, 593, 647, 689, 701, 755, 825, 843, 852, 926, 934, 935, 958, 962, 983, 1027, 1044, 1052, 1088, 1112, 1127, 1139, 1224, 1240, 1258, 1265, 1275, 1288, 1304, 1373, 1394, 1401, 1403, 1421, 1428, 1444, 1476, 1480, 1490, 1493, 1507, 1509, 1515, 1521, 1530, 1624, 3015, 3036, 3039, 3039, 3044, 3064, 3100, 3117, 3118, 3123, 3123, 3126, 3132, 3250, 3259, 3649
Zero-point energy: 154.1 kcal/mol
Entropy at 298.15 K (vibrations below 60 cm^-1 counted as 60): 461.7 J/(mol K)
Rotational constants (GHz): 1.954, 0.502, 0.450

### CS(=O)(=O)/C=C/c1cccc(N)c1, C9H11NO2S

24
CS(=O)(=O)/C=C/c1cccc(N)c1 C9H11NO2S
C -0.36 3.92 1.53
S -1.58 2.92 0.73
O -1.74 3.41 -0.61
O -2.71 2.83 1.61
C -0.84 1.34 0.66
C -0.46 0.83 -0.52
C 0.11 -0.50 -0.74
C 0.64 -0.79 -2.00
C 1.21 -2.03 -2.24
C 1.25 -2.99 -1.25
C 0.72 -2.72 0.02
N 0.80 -3.67 1.03
C 0.15 -1.47 0.26
H 0.53 3.96 0.91
H -0.15 3.50 2.51
H -0.80 4.91 1.63
H -0.76 0.83 1.61
H -0.60 1.45 -1.39
H 0.60 -0.04 -2.78
H 1.62 -2.25 -3.22
H 1.70 -3.96 -1.44
H 0.11 -3.57 1.76
H 0.85 -4.62 0.71
H -0.27 -1.27 1.23

Harmonic vibrations (cm^-1): 22, 61, 79, 102, 185, 213, 218, 246, 268, 289, 323, 340, 385, 447, 484, 504, 511, 536, 580, 607, 636, 693, 753, 778, 791, 827, 847, 874, 898, 972, 980, 986, 988, 1007, 1014, 1094, 1138, 1171, 1186, 1196, 1233, 1305, 1336, 1349, 1352, 1357, 1376, 1461, 1462, 1500, 1530, 1633, 1654, 1670, 1675, 3060, 3165, 3167, 3174, 3177, 3177, 3190, 3199, 3206, 3570, 3673
Zero-point energy: 118.5 kcal/mol
Entropy at 298.15 K (vibrations below 60 cm^-1 counted as 60): 469.1 J/(mol K)
Rotational constants (GHz): 1.754, 0.298, 0.270

### CS(=O)(=O)/C=C\c1cccc(N)c1, C9H11NO2S

24
CS(=O)(=O)/C=C\c1cccc(N)c1 C9H11NO2S
C 0.35 -0.02 2.51
S -1.14 0.92 2.36
O -1.77 0.94 3.64
O -0.81 2.17 1.72
C -2.19 -0.05 1.33
C -1.92 -0.63 0.16
C -0.70 -0.57 -0.67
C -0.25 -1.74 -1.28
C 0.91 -1.72 -2.05
C 1.60 -0.53 -2.24
C 1.14 0.66 -1.66
N 1.78 1.87 -1.91
C -0.01 0.63 -0.87
H 0.11 -0.98 2.97
H 0.80 -0.15 1.53
H 0.99 0.57 3.16
H -3.15 -0.20 1.81
H -2.70 -1.27 -0.24
H -0.79 -2.67 -1.14
H 1.27 -2.62 -2.51
H 2.49 -0.51 -2.85
H 1.61 2.58 -1.22
H 2.76 1.79 -2.15
H -0.38 1.54 -0.42

Harmonic vibrations (cm^-1): 30, 62, 87, 142, 186, 208, 226, 245, 284, 321, 343, 390, 411, 442, 482, 503, 522, 538, 573, 606, 658, 700, 702, 728, 770, 805, 853, 894, 916, 973, 979, 982, 985, 990, 1013, 1093, 1133, 1161, 1181, 1188, 1233, 1306, 1349, 1351, 1358, 1366, 1397, 1458, 1465, 1496, 1530, 1630, 1652, 1663, 1671, 3060, 3142, 3165, 3175, 3179, 3186, 3197, 3202, 3204, 3570, 3677
Zero-point energy: 118.6 kcal/mol
Entropy at 298.15 K (vibrations below 60 cm^-1 counted as 60): 460.7 J/(mol K)
Rotational constants (GHz): 1.368, 0.458, 0.391